## Calculated molecules in contact (isolated molecules, best geometry found, against the relaxed molecules far apart, from a machine-learned potential, ±0.1 kcal/mol)

pair: interaction energy (kcal/mol); closest contact
- N#C/C=C/CO with CS: -6.3; H···S 2.45 Å
- N#Cc1ccccc1 with C[N+](=O)[O-]: -6.8; N···H 2.42 Å
- C=C[C@@H](O)CF with CN: -7.6; H···N 1.84 Å
- NC[C@@H]1CCN1 with CNC: -4.7; H···N 2.25 Å